**Conformers of CC(=O)n1nc(C[C@H](O)[C@@H](N)OC(F)(F)F)cc1/C=N\O (calculated, gas phase, atoms numbered as in the SMILES, hydrogens last, from a machine-learned potential, ±0.1 kcal/mol)**

{"conformer": "1", "shape": "C1-C2-N4-N5 1°; N5-C6-C7-C8 -62°; C6-C7-C8-O9 61°; C7-C8-O9-H28 -34°; C7-C8-C10-N11 86°; hydrogen bond O9-H···N5 2.02 Å", "relative_energy_kcal_per_mol": 0.00}
{"conformer": "2", "shape": "C1-C2-N4-N5 0°; N5-C6-C7-C8 95°; C6-C7-C8-O9 65°; C7-C8-O9-H28 -62°; C7-C8-C10-N11 101°", "relative_energy_kcal_per_mol": 1.35}
{"conformer": "3", "shape": "C1-C2-N4-N5 0°; N5-C6-C7-C8 -45°; C6-C7-C8-O9 61°; C7-C8-O9-H28 -41°; C7-C8-C10-N11 179°; hydrogen bond O9-H···N5 1.96 Å", "relative_energy_kcal_per_mol": 1.42}